Calculated bond strengths (isolated molecules, 298.15 K, some bonds left out, from a machine-learned potential, ±1.8 kJ/mol):

N#CCCOO:

| bond | radicals formed | bond dissociation enthalpy (kJ/mol) |
| --- | --- | --- |
| O-O | N#CCC[O] + [OH] (hydroxyl radical) | 186.7 |
| C-O | [CH2]CC#N + [O]O | 295.7 |
| O-H | N#CCCO[O] + [H] (hydrogen atom) | 364.1 |
| C-H | N#C[CH]COO + [H] (hydrogen atom) | 392.2 |
| C-C | [C]#N + [CH2]COO | 506.4 |

N#CCOO:

| bond | radicals formed | bond dissociation enthalpy (kJ/mol) |
| --- | --- | --- |
| O-O | N#CC[O] + [OH] (hydroxyl radical) | 192.3 |
| C-O | [CH2]C#N + [O]O | 245.9 |
| O-H | N#CCO[O] + [H] (hydrogen atom) | 374.5 |

NC(=O)COO:

| bond | radicals formed | bond dissociation enthalpy (kJ/mol) |
| --- | --- | --- |
| O-O | NC(=O)C[O] + [OH] (hydroxyl radical) | 182.0 |
| C-O | [CH2]C(N)=O + [O]O | 279.9 |
| O-H | NC(=O)CO[O] + [H] (hydrogen atom) | 367.0 |
| C-N | [NH2] (amino radical) + O=[C]COO | 418.3 |
| N-H | [NH]C(=O)COO + [H] (hydrogen atom) | 474.5 |

NCCOO:

| bond | radicals formed | bond dissociation enthalpy (kJ/mol) |
| --- | --- | --- |
| O-O | NCC[O] + [OH] (hydroxyl radical) | 189.8 |
| C-O | [CH2]CN + [O]O | 302.8 |
| O-H | NCCO[O] + [H] (hydrogen atom) | 362.2 |
| C-N | [NH2] (amino radical) + [CH2]COO | 369.2 |
| C-H | N[CH]COO + [H] (hydrogen atom) | 384.5 |
| N-H | [NH]CCOO + [H] (hydrogen atom) | 421.8 |

O=C(O)CCOO:

| bond | radicals formed | bond dissociation enthalpy (kJ/mol) |
| --- | --- | --- |
| O-O | [O]CCC(=O)O + [OH] (hydroxyl radical) | 186.6 |
| C-O | [CH2]CC(=O)O + [O]O | 293.0 |
| O-H | [O]OCCC(=O)O + [H] (hydrogen atom) | 360.1 |
| C-C | O=[C]O + [CH2]COO | 391.4 |
| C-H | O=C(O)[CH]COO + [H] (hydrogen atom) | 401.4 |
| C-O | O=[C]CCOO + [OH] (hydroxyl radical) | 459.4 |
| O-H | [O]C(=O)CCOO + [H] (hydrogen atom) | 460.5 |

O=C(O)COO:

| bond | radicals formed | bond dissociation enthalpy (kJ/mol) |
| --- | --- | --- |
| O-O | [O]CC(=O)O + [OH] (hydroxyl radical) | 196.7 |
| C-O | [CH2]C(=O)O + [O]O | 273.6 |
| O-H | [O]OCC(=O)O + [H] (hydrogen atom) | 378.5 |
| C-O | O=[C]COO + [OH] (hydroxyl radical) | 458.9 |
| O-H | [O]C(=O)COO + [H] (hydrogen atom) | 469.9 |